# Conformers of CS[C@H]1C[C@H](NN)[C@@]1(N)/C(=N/c1nnns1)C(F)(F)F, calculated (isolated molecules, atoms numbered as in the SMILES, hydrogens last, ±0.004 eV)

conformer	shape	ΔE (eV)
1	C1-S2-C3-C4 163°; C4-C5-N6-N7 177°; C5-N6-N7-H29 -80°; C5-C8-N9-H31 -47°; C5-C8-C10-N11 24°	0.000
2	C1-S2-C3-C4 174°; C4-C5-N6-N7 173°; C5-N6-N7-H29 77°; C5-C8-N9-H31 -53°; C5-C8-C10-N11 -162°	0.051
3	C1-S2-C3-C4 79°; C4-C5-N6-N7 -174°; C5-N6-N7-H29 -97°; C5-C8-N9-H31 54°; C5-C8-C10-N11 -5°	0.063
4	C1-S2-C3-C4 172°; C4-C5-N6-N7 74°; C5-N6-N7-H29 -159°; C5-C8-N9-H31 -61°; C5-C8-C10-N11 -167°	0.117
5	C1-S2-C3-C4 55°; C4-C5-N6-N7 71°; C5-N6-N7-H29 -160°; C5-C8-N9-H31 74°; C5-C8-C10-N11 12°	0.176